Conformers of NC(=O)[C@H]1C[C@](Cl)(S(=O)(=O)c2ccnnc2)[C@H]2C[C@@](Cl)(C(N)=O)[C@H]21 (calculated, gas phase, atoms numbered as in the SMILES, hydrogens last, machine-learned potential, ±0.1 kcal/mol):

| conformer | shape | ΔE (kcal/mol) |
| --- | --- | --- |
| 1 | H25-N1-C2-O3 12°; N1-C2-C4-C5 32°; C5-C6-S8-O9 -72°; C6-S8-C11-C12 -92°; C18-C19-C21-N22 -137° | 0.00 |
| 2 | H25-N1-C2-O3 162°; N1-C2-C4-C5 31°; C5-C6-S8-O9 -72°; C6-S8-C11-C12 94°; C18-C19-C21-N22 -137° | 0.16 |
| 3 | H25-N1-C2-O3 160°; N1-C2-C4-C5 31°; C5-C6-S8-O9 177°; C6-S8-C11-C12 91°; C18-C19-C21-N22 -137° | 0.26 |
| 4 | H25-N1-C2-O3 12°; N1-C2-C4-C5 -178°; C5-C6-S8-O9 -180°; C6-S8-C11-C12 -94°; C18-C19-C21-N22 -161° | 3.70 |